# Vibrations of O=[N+]([O-])COC1CCSCC1, C6H11NO3S (computed, gas phase, harmonic)

Frequencies (harmonic, cm-1): 41, 44, 69, 124, 207, 236, 262, 291, 353, 401, 429, 451, 519, 570, 575, 680, 711, 718, 801, 830, 893, 924, 938, 1012, 1024, 1034, 1073, 1099, 1121, 1152, 1220, 1226, 1244, 1275, 1301, 1308, 1336, 1341, 1355, 1369, 1399, 1411, 1425, 1472, 1478, 1481, 1495, 1499, 1630, 3013, 3027, 3038, 3043, 3050, 3064, 3091, 3104, 3113, 3115, 3163
Zero-point energy: 112.5 kcal/mol
Entropy at 298.15 K (vibrations below 60 cm^-1 counted as 60): 433.0 J/(mol K)
Rotational constants (GHz): 2.378, 0.457, 0.424